## Calculated binding of pairs of molecules (gas phase, best geometry found, against the relaxed molecules far apart, ±0.4 kJ/mol)

| pair | binding energy (kJ/mol) | closest contact |
| --- | --- | --- |
| C[C@@H]([SiH3])CN with 2-pyridone, O=c1cccc[nH]1 | 46 | N···H 1.91 Å |